## Calculated bond dissociation enthalpies (isolated molecules, 298.15 K, some bonds left out, ±2 kJ/mol)

### O=CCC(Cl)Cc1cccs1

bond,radicals formed,bond dissociation enthalpy (kJ/mol)
C-C,O=CC[CH]Cl + [CH2]c1cccs1,313
C-C,[CH2]C=O + Cl[CH]Cc1cccs1,343
C-C,[CH]=O (formyl radical) + [CH2]C(Cl)Cc1cccs1,350
C-Cl,O=CC[CH]Cc1cccs1 + [Cl] (chlorine atom),353
C-H,O=CCC(Cl)[CH]c1cccs1 + [H] (hydrogen atom),364
C-H,O=[C]CC(Cl)Cc1cccs1 + [H] (hydrogen atom),376
C-H,O=C[CH]C(Cl)Cc1cccs1 + [H] (hydrogen atom),390
C-H,O=CC[C](Cl)Cc1cccs1 + [H] (hydrogen atom),402
C-C,[CH2]C(Cl)CC=O + [c]1cccs1,456
C-H,O=CCC(Cl)Cc1c[c]cs1 + [H] (hydrogen atom),483
C-H,O=CCC(Cl)Cc1[c]ccs1 + [H] (hydrogen atom),484
C-H,O=CCC(Cl)Cc1cc[c]s1 + [H] (hydrogen atom),492

### NC(Cc1ccccc1)C(=O)OCC1CC1

bond,radicals formed,bond dissociation enthalpy (kJ/mol)
C-C,N[CH]C(=O)OCC1CC1 + [CH2]c1ccccc1 (benzyl radical),253
C-H,N[C](Cc1ccccc1)C(=O)OCC1CC1 + [H] (hydrogen atom),337
C-N,[NH2] (amino radical) + O=C([CH]Cc1ccccc1)OCC1CC1,343
C-C,N[CH]Cc1ccccc1 + O=[C]OCC1CC1,364
C-H,NC([CH]c1ccccc1)C(=O)OCC1CC1 + [H] (hydrogen atom),377
C-H,NC(Cc1ccccc1)C(=O)O[CH]C1CC1 + [H] (hydrogen atom),402
C-O,NC([C]=O)Cc1ccccc1 + [O]CC1CC1,418
C-C,[CH2]OC(=O)C(N)Cc1ccccc1 + [CH]1CC1,420
N-H,[NH]C(Cc1ccccc1)C(=O)OCC1CC1 + [H] (hydrogen atom),423
C-C,[CH2]C(N)C(=O)OCC1CC1 + [c]1ccccc1 (phenyl radical),439
C-H,NC(Cc1ccccc1)C(=O)OC[C]1CC1 + [H] (hydrogen atom),448
C-H,NC(Cc1ccccc1)C(=O)OCC1[CH]C1 + [H] (hydrogen atom),455
C-H,NC(Cc1c[c]ccc1)C(=O)OCC1CC1 + [H] (hydrogen atom),471
C-H,NC(Cc1cc[c]cc1)C(=O)OCC1CC1 + [H] (hydrogen atom),472
C-H,NC(Cc1[c]cccc1)C(=O)OCC1CC1 + [H] (hydrogen atom),473

### O=COB(O)N(CO)Cc1ncno1

bond,radicals formed,bond dissociation enthalpy (kJ/mol)
C-H,O=COB(O)N([CH]c1ncno1)CO + [H] (hydrogen atom),353
C-N,O=COB(O)[N]CO + [CH2]c1ncno1,362
C-O,[CH2]N(Cc1ncno1)B(O)OC=O + [OH] (hydroxyl radical),393
C-H,O=COB(O)N([CH]O)Cc1ncno1 + [H] (hydrogen atom),395
C-N,O=COB(O)[N]Cc1ncno1 + [CH2]O,412
C-H,O=[C]OB(O)N(CO)Cc1ncno1 + [H] (hydrogen atom),419
C-O,[CH]=O (formyl radical) + [O]B(O)N(CO)Cc1ncno1,450
O-H,[O]CN(Cc1ncno1)B(O)OC=O + [H] (hydrogen atom),450
C-C,[CH2]N(CO)B(O)OC=O + [c]1ncno1,452
C-H,O=COB(O)N(CO)Cc1n[c]no1 + [H] (hydrogen atom),498
O-H,[O]B(OC=O)N(CO)Cc1ncno1 + [H] (hydrogen atom),507
B-N,O=CO[B]O + OC[N]Cc1ncno1,534
B-O,[O]C=O + O[B]N(CO)Cc1ncno1,578
B-O,O=CO[B]N(CO)Cc1ncno1 + [OH] (hydroxyl radical),638

### OCc1cc(C(F)(F)F)n[nH]1

bond,radicals formed,bond dissociation enthalpy (kJ/mol)
C-O,[OH] (hydroxyl radical) + [CH2]c1cc(C(F)(F)F)n[nH]1,342
C-H,O[CH]c1cc(C(F)(F)F)n[nH]1 + [H] (hydrogen atom),353
O-H,[O]Cc1cc(C(F)(F)F)n[nH]1 + [H] (hydrogen atom),442
C-C,[CH2]O + FC(F)(F)c1c[c][nH]n1,452
N-H,OCC1=CC(C(F)(F)F)=N[N]1 + [H] (hydrogen atom),454
C-C,OCc1c[c]n[nH]1 + F[C](F)F,476
C-F,OCc1cc([C](F)F)n[nH]1 + [F] (fluorine atom),509
C-H,OCc1[c]c(C(F)(F)F)n[nH]1 + [H] (hydrogen atom),510

### CC(=O)Nc1ccc(C(N)=O)cc1

bond,radicals formed,bond dissociation enthalpy (kJ/mol)
C-N,C[C]=O (acetyl radical) + [NH]c1ccc(C(N)=O)cc1,349
C-C,[CH3] (methyl radical) + NC(=O)c1ccc(N[C]=O)cc1,369
N-H,CC(=O)[N]c1ccc(C(N)=O)cc1 + [H] (hydrogen atom),406
C-N,CC(=O)Nc1ccc([C]=O)cc1 + [NH2] (amino radical),409
C-H,[CH2]C(=O)Nc1ccc(C(N)=O)cc1 + [H] (hydrogen atom),410
C-C,CC(=O)Nc1cc[c]cc1 + N[C]=O,427
N-H,CC(=O)Nc1ccc(C([NH])=O)cc1 + [H] (hydrogen atom),461
C-N,CC([NH])=O + NC(=O)c1cc[c]cc1,463
C-H,CC(=O)Nc1c[c]c(C(N)=O)cc1 + [H] (hydrogen atom),463
C-H,CC(=O)Nc1[c]cc(C(N)=O)cc1 + [H] (hydrogen atom),473

### CCCC=CO

bond,radicals formed,bond dissociation enthalpy (kJ/mol)
C-C,[CH2]C (ethyl radical) + [CH2]C=CO,303
O-H,CCCC=C[O] + [H] (hydrogen atom),343
C-H,CC[CH]C=CO + [H] (hydrogen atom),359
C-C,[CH3] (methyl radical) + [CH2]CC=CO,373
C-H,C[CH]CC=CO + [H] (hydrogen atom),415
C-H,[CH2]CCC=CO + [H] (hydrogen atom),423
C-C,[CH2]CC + [CH]=CO,425
C-O,[CH]=CCCC + [OH] (hydroxyl radical),457
C-H,CCCC=[C]O + [H] (hydrogen atom),458
C-H,CCC[C]=CO + [H] (hydrogen atom),460